## Calculated conformers (isolated molecules, atoms numbered as in the SMILES, hydrogens last, ±0.4 kJ/mol)

### CC(C)(C)[C@@H]1CN(C(N)=O)C[C@@H]1NC(=O)[C@@H]1NCC[C@@H]2CC[C@@H]21

| conformer | shape | ΔE (kJ/mol) |
| --- | --- | --- |
| 1 | C1-C2-C5-C6 50°; C6-N7-C8-N9 -172°; N7-C8-N9-H36 -165°; C11-C12-N13-C14 74°; C12-N13-C14-O15 5°; hydrogen bond N13-H···N17 2.11 Å | 0.0 |
| 2 | C1-C2-C5-C6 52°; C6-N7-C8-N9 -171°; N7-C8-N9-H36 -30°; C11-C12-N13-C14 74°; C12-N13-C14-O15 6°; hydrogen bond N13-H···N17 2.11 Å | 0.1 |
| 3 | C1-C2-C5-C6 56°; C6-N7-C8-N9 -170°; N7-C8-N9-H36 -165°; C11-C12-N13-C14 71°; C12-N13-C14-O15 7°; hydrogen bond N13-H···N17 2.11 Å | 0.2 |
| 4 | C1-C2-C5-C6 52°; C6-N7-C8-N9 -176°; N7-C8-N9-H36 -32°; C11-C12-N13-C14 108°; C12-N13-C14-O15 4° | 6.4 |
| 5 | C1-C2-C5-C6 -49°; C6-N7-C8-N9 -170°; N7-C8-N9-H36 -30°; C11-C12-N13-C14 95°; C12-N13-C14-O15 0° | 6.5 |

### CC(C)(C)[C@@H]1CN(C(N)=O)C[C@@H]1NC(=O)[C@H]1NCC[C@H]2CC[C@@H]21

| conformer | shape | ΔE (kJ/mol) |
| --- | --- | --- |
| 1 | C1-C2-C5-C6 55°; C6-N7-C8-N9 169°; N7-C8-N9-H36 165°; C11-C12-N13-C14 84°; C12-N13-C14-O15 5°; C14 on C16 equatorial; C21 on C20 equatorial; C22 on C23 equatorial | 0.0 |
| 2 | C1-C2-C5-C6 62°; C6-N7-C8-N9 -13°; N7-C8-N9-H36 -29°; C11-C12-N13-C14 139°; C12-N13-C14-O15 5°; hydrogen bond N13-H···N17 2.12 Å | 2.0 |
| 3 | C1-C2-C5-C6 -175°; C6-N7-C8-N9 -169°; N7-C8-N9-H36 -31°; C11-C12-N13-C14 154°; C12-N13-C14-O15 2°; C14 on C16 equatorial; C21 on C20 equatorial; C22 on C23 equatorial | 7.7 |
| 4 | C1-C2-C5-C6 -175°; C6-N7-C8-N9 -15°; N7-C8-N9-H36 -166°; C11-C12-N13-C14 140°; C12-N13-C14-O15 8° | 10.5 |
| 5 | C1-C2-C5-C6 60°; C6-N7-C8-N9 -10°; N7-C8-N9-H36 -165°; C11-C12-N13-C14 156°; C12-N13-C14-O15 2°; C14 on C16 equatorial; C21 on C20 equatorial; C22 on C23 equatorial | 13.3 |

### CC(C)(COC(F)(F)F)[C@@H](F)Cc1nnns1

| conformer | shape | ΔE (kJ/mol) |
| --- | --- | --- |
| 1 | C1-C2-C4-O5 -177°; C2-C4-O5-C6 174°; C4-O5-C6-F7 178°; C1-C2-C10-F11 -50°; C2-C10-C12-C13 -61° | 0.0 |
| 2 | C1-C2-C4-O5 53°; C2-C4-O5-C6 -176°; C4-O5-C6-F7 -60°; C1-C2-C10-F11 178°; C2-C10-C12-C13 171° | 0.9 |
| 3 | C1-C2-C4-O5 174°; C2-C4-O5-C6 -163°; C4-O5-C6-F7 -176°; C1-C2-C10-F11 60°; C2-C10-C12-C13 172° | 1.2 |
| 4 | C1-C2-C4-O5 -174°; C2-C4-O5-C6 -178°; C4-O5-C6-F7 -60°; C1-C2-C10-F11 -58°; C2-C10-C12-C13 178° | 1.7 |
| 5 | C1-C2-C4-O5 -51°; C2-C4-O5-C6 176°; C4-O5-C6-F7 -60°; C1-C2-C10-F11 -53°; C2-C10-C12-C13 88° | 1.9 |

### C=Cc1cocc1Cc1ccccc1

| conformer | shape | ΔE (kJ/mol) |
| --- | --- | --- |
| 1 | C1-C2-C3-C4 175°; C6-C7-C8-C9 -109°; C7-C8-C9-C10 22° | 0.0 |
| 2 | C1-C2-C3-C4 -30°; C6-C7-C8-C9 -119°; C7-C8-C9-C10 39° | 2.8 |
| 3 | C1-C2-C3-C4 -33°; C6-C7-C8-C9 -117°; C7-C8-C9-C10 -137° | 2.8 |

### CCCC(=O)c1cccc(C(C)C)c1

| conformer | shape | ΔE (kJ/mol) |
| --- | --- | --- |
| 1 | C1-C2-C3-C4 -180°; C2-C3-C4-O5 0°; C3-C4-C6-C7 -1°; C9-C10-C11-C12 118° | 0.0 |
| 2 | C1-C2-C3-C4 180°; C2-C3-C4-O5 1°; C3-C4-C6-C7 -1°; C9-C10-C11-C12 -62° | 0.3 |
| 3 | C1-C2-C3-C4 71°; C2-C3-C4-O5 9°; C3-C4-C6-C7 -6°; C9-C10-C11-C12 118° | 0.4 |
| 4 | C1-C2-C3-C4 -180°; C2-C3-C4-O5 0°; C3-C4-C6-C7 -180°; C9-C10-C11-C12 118° | 0.6 |
| 5 | C1-C2-C3-C4 71°; C2-C3-C4-O5 9°; C3-C4-C6-C7 -5°; C9-C10-C11-C12 -62° | 0.7 |

### CC(=O)Oc1cc2ccc(C=O)cc2o1

| conformer | shape | ΔE (kJ/mol) |
| --- | --- | --- |
| 1 | C1-C2-O4-C5 179°; C2-O4-C5-C6 -1°; C9-C10-C11-O12 179° | 0.0 |
| 2 | C1-C2-O4-C5 175°; C2-O4-C5-C6 106°; C9-C10-C11-O12 180° | 3.8 |
| 3 | C1-C2-O4-C5 177°; C2-O4-C5-C6 107°; C9-C10-C11-O12 0° | 4.0 |
| 4 | C1-C2-O4-C5 -3°; C2-O4-C5-C6 112°; C9-C10-C11-O12 -180° | 16.5 |